# Conformers (computed, isolated molecules, atoms numbered as in the SMILES, hydrogens last, from a machine-learned potential, ±0.1 kcal/mol)

## Nc1cccc2cnc(S(=O)(=O)[C@@H]3OCO[C@H]4CCCC[C@H]43)nc12

| conformer | shape | ΔE (kcal/mol) |
| --- | --- | --- |
| 1 | H25-N1-C2-C3 25°; N8-C9-S10-O11 62°; C9-S10-C13-O14 -48°; S10 on C13 equatorial; C18 on C17 axial; C21 on C22 equatorial; O16 on C17 equatorial; C13 on C22 axial | 0.00 |
| 2 | H25-N1-C2-C3 -168°; N8-C9-S10-O11 63°; C9-S10-C13-O14 -49°; S10 on C13 equatorial; C18 on C17 axial; C21 on C22 equatorial; O16 on C17 equatorial; C13 on C22 axial | 0.07 |
| 3 | H25-N1-C2-C3 -167°; N8-C9-S10-O11 -170°; C9-S10-C13-O14 -53° | 1.46 |
| 4 | H25-N1-C2-C3 26°; N8-C9-S10-O11 -14°; C9-S10-C13-O14 -48° | 2.69 |

## Nc1cccc2nc(NS(=O)(=O)c3nnn[nH]3)cnc12

| conformer | shape | ΔE (kcal/mol) |
| --- | --- | --- |
| 1 | H21-N1-C2-C3 27°; N7-C8-N9-S10 -1°; C8-N9-S10-O11 59°; N9-S10-C13-N14 -56° | 0.00 |
| 2 | H21-N1-C2-C3 -27°; N7-C8-N9-S10 -127°; C8-N9-S10-O11 174°; N9-S10-C13-N14 60° | 0.11 |
| 3 | H21-N1-C2-C3 27°; N7-C8-N9-S10 132°; C8-N9-S10-O11 -173°; N9-S10-C13-N14 -58° | 0.11 |
| 4 | H21-N1-C2-C3 -27°; N7-C8-N9-S10 -154°; C8-N9-S10-O11 159°; N9-S10-C13-N14 68° | 0.48 |

## Nc1cccc2ncc(CCO)cc12

| conformer | shape | ΔE (kcal/mol) |
| --- | --- | --- |
| 1 | H15-N1-C2-C3 143°; C8-C9-C10-C11 -82°; C9-C10-C11-O12 -62°; C10-C11-O12-H25 62° | 0.00 |
| 2 | H15-N1-C2-C3 -142°; C8-C9-C10-C11 89°; C9-C10-C11-O12 -63°; C10-C11-O12-H25 65° | 0.65 |
| 3 | H15-N1-C2-C3 17°; C8-C9-C10-C11 -102°; C9-C10-C11-O12 -68°; C10-C11-O12-H25 175° | 0.87 |
| 4 | H15-N1-C2-C3 15°; C8-C9-C10-C11 87°; C9-C10-C11-O12 -179°; C10-C11-O12-H25 -180° | 1.14 |
| 5 | H15-N1-C2-C3 15°; C8-C9-C10-C11 82°; C9-C10-C11-O12 -177°; C10-C11-O12-H25 -65° | 1.46 |